# Vibrations, computed (gas phase, harmonic)

## NC[C@@H]1[C@H](F)S[C@@H](N)N1/C=N/O, C5H11FN4OS

Frequencies (harmonic, cm-1): 55, 67, 128, 149, 157, 176, 228, 270, 292, 299, 320, 329, 355, 372, 391, 407, 424, 485, 580, 678, 714, 724, 788, 828, 858, 877, 918, 970, 986, 1006, 1019, 1067, 1110, 1144, 1175, 1205, 1231, 1268, 1278, 1299, 1331, 1338, 1355, 1364, 1397, 1414, 1427, 1467, 1512, 1655, 1662, 1690, 3023, 3067, 3089, 3115, 3117, 3183, 3516, 3516, 3601, 3621, 3857
Zero-point energy: 115.7 kcal/mol
Entropy at 298.15 K (vibrations below 60 cm^-1 counted as 60): 460.7 J/(mol K)
Rotational constants (GHz): 1.156, 0.630, 0.485

## OCn1cccn1, C4H6N2O

Frequencies (harmonic, cm-1): 71, 125, 326, 400, 461, 630, 671, 756, 763, 852, 902, 932, 980, 1009, 1068, 1090, 1111, 1195, 1254, 1326, 1382, 1399, 1437, 1441, 1491, 1509, 1560, 3078, 3153, 3255, 3265, 3284, 3823
Zero-point energy: 65.8 kcal/mol
Entropy at 298.15 K (vibrations below 60 cm^-1 counted as 60): 330.6 J/(mol K)
Rotational constants (GHz): 6.992, 2.073, 1.788

## C[Si](C)(C)O/C=C/C(F)(F)F, C6H11F3OSi

Frequencies (harmonic, cm-1): 16, 35, 66, 82, 134, 155, 161, 165, 175, 194, 206, 218, 289, 304, 342, 426, 436, 569, 588, 620, 676, 677, 697, 707, 769, 780, 796, 839, 872, 876, 881, 920, 966, 1139, 1165, 1235, 1276, 1297, 1297, 1302, 1364, 1399, 1454, 1458, 1459, 1467, 1469, 1476, 1736, 3030, 3030, 3036, 3110, 3112, 3118, 3119, 3120, 3126, 3152, 3223
Zero-point energy: 102.7 kcal/mol
Entropy at 298.15 K (vibrations below 60 cm^-1 counted as 60): 500.3 J/(mol K)
Rotational constants (GHz): 2.014, 0.364, 0.362

## CC(=O)O/C=N/OC(=O)CN, C5H8N2O4

Frequencies (harmonic, cm-1): 15, 45, 57, 76, 89, 93, 131, 186, 218, 256, 296, 377, 397, 465, 566, 582, 591, 650, 720, 897, 909, 919, 963, 965, 1007, 1020, 1073, 1147, 1172, 1191, 1208, 1248, 1330, 1388, 1397, 1413, 1472, 1479, 1485, 1682, 1700, 1836, 1852, 3064, 3070, 3109, 3145, 3190, 3203, 3514, 3590
Zero-point energy: 89.3 kcal/mol
Entropy at 298.15 K (vibrations below 60 cm^-1 counted as 60): 472.7 J/(mol K)
Rotational constants (GHz): 4.812, 0.350, 0.328

## CC(=O)O/C=N\OC(=O)CN, C5H8N2O4

Frequencies (harmonic, cm-1): 30, 38, 83, 96, 98, 128, 151, 192, 221, 242, 304, 417, 530, 541, 558, 560, 597, 646, 742, 817, 918, 920, 932, 974, 999, 1016, 1073, 1136, 1160, 1192, 1211, 1236, 1331, 1389, 1395, 1413, 1458, 1478, 1484, 1681, 1717, 1835, 1845, 3069, 3081, 3123, 3145, 3190, 3245, 3514, 3590
Zero-point energy: 89.7 kcal/mol
Entropy at 298.15 K (vibrations below 60 cm^-1 counted as 60): 460.6 J/(mol K)
Rotational constants (GHz): 3.566, 0.417, 0.376

## COCCC(=S)OCC(C)=O, C7H12O3S

Frequencies (harmonic, cm-1): 10, 39, 57, 79, 96, 109, 131, 208, 238, 274, 295, 314, 332, 402, 458, 492, 534, 628, 662, 702, 825, 850, 884, 970, 992, 1024, 1057, 1092, 1108, 1172, 1181, 1194, 1209, 1243, 1255, 1281, 1286, 1341, 1379, 1389, 1409, 1425, 1463, 1469, 1475, 1481, 1486, 1500, 1511, 1526, 1800, 2993, 2999, 3040, 3042, 3055, 3063, 3068, 3113, 3121, 3126, 3143, 3167
Zero-point energy: 117.6 kcal/mol
Entropy at 298.15 K (vibrations below 60 cm^-1 counted as 60): 479.0 J/(mol K)
Rotational constants (GHz): 2.189, 0.447, 0.440